Calculated positions (Å) and forces (kJ/mol/Å, ±0.9), a distorted molecule. Atoms in the order of the SMILES, hydrogens last

**CC(=O)OCC(=O)[N+](=O)[O-]**

Energy above the relaxed shape: 410.9 kJ/mol

C1: at (-2.210, 1.599, 0.350); force (-363.2, -3.0, 282.1)
C2: at (-1.318, 0.566, -0.048); force (256.4, 890.9, 43.6)
O3: at (-1.554, -0.479, 0.149); force (-273.6, -1414.2, 141.1)
O4: at (-0.104, 0.955, -0.450); force (106.0, 45.2, -123.8)
C5: at (0.754, -0.176, -0.772); force (512.9, 990.4, 342.5)
C6: at (1.306, -0.663, 0.448); force (68.3, -383.7, 180.8)
O7: at (1.065, -0.473, 1.572); force (4.4, 88.1, 59.9)
N8: at (2.336, -2.078, 0.253); force (-312.4, 700.2, -837.4)
O9: at (2.633, -2.604, 1.200); force (232.5, -358.8, 322.2)
O10: at (2.605, -2.016, -1.118); force (30.4, -195.0, 447.0)
H11: at (-1.783, 2.235, 1.088); force (28.5, 67.9, 30.4)
H12: at (-2.359, 2.040, -0.528); force (-95.2, 304.3, -317.8)
H13: at (-3.336, 1.261, 0.712); force (321.5, 29.1, -79.4)
H14: at (0.407, -0.755, -1.391); force (-355.9, -612.2, -576.3)
H15: at (1.645, 0.420, -1.297); force (-160.6, -149.1, 85.4)